## House of single atoms of Al and O, Al8O8, computed

Start (Å):
Al -3.33 -0.04 0.11
O -1.83 -0.06 -0.01
O -0.24 0.03 -0.00
Al 1.41 0.04 -0.06
O 2.90 0.07 0.12
O 3.34 1.22 -0.05
O 3.56 2.69 -0.02
O 3.43 4.27 -0.07
O 2.30 5.53 0.05
Al 1.27 6.72 0.02
Al 0.04 7.87 0.06
O -0.97 6.99 -0.06
Al -2.08 5.83 -0.03
Al -3.24 4.84 -0.04
Al -3.45 3.33 0.01
Al -3.52 1.52 0.05

Relaxed: Al7O5, O2 (oxygen) and AlO
Energy released: 1436 kcal/mol, ±2%

Heated to 2200 K, 1.5 ps at each temperature: Al8O8

## Tree of single atoms of Br and K, K8Br4

Start (Å):
K 0.07 0.03 -0.03
K 0.04 3.07 0.02
K 0.10 6.21 0.01
K 0.11 9.30 0.04
K -0.06 12.39 0.04
K -0.02 15.54 -0.04
Br -6.63 6.59 0.09
Br -3.29 5.45 -0.02
Br 3.31 5.61 0.03
Br 6.67 6.52 0.03
K -4.39 12.07 -0.00
K 4.36 12.16 -0.10

Relaxed: K7Br4 and K
Energy released: 12.3 eV, ±2%

Relaxed positions (Å):
K (0.15, -4.15, -0.10); K (0.03, 1.92, 0.00); K (-1.25, 5.84, 0.02); K (1.57, 11.55, 0.18); K (-1.55, 15.00, 0.12); K (-1.87, 19.73, -0.06); Br (-0.21, 8.83, -0.06); Br (-2.68, 3.18, -0.16); Br (1.60, 4.54, 0.17); Br (4.20, 10.09, 0.21); K (-2.50, 10.97, -0.29); K (2.78, 7.42, 0.06)

Heated to 2200 K, 1.5 ps at each temperature: K8Br4